**Computed reaction energies (isolated molecules, 298.15 K, from a machine-learned potential, ±0.6 kcal/mol)**

reaction: reaction enthalpy (kcal/mol) | Gibbs energy of reaction (kcal/mol)
- CC(=O)C1CCC(N)C1 + ClCl (chlorine) → CC(=O)C1CCC(N)(Cl)C1 + Cl (hydrogen chloride): -37.1 | -36.4
- CC(=O)C1CCC(N)C1 + NO (hydroxylamine) → CC(=NO)C1CCC(N)C1 + O (water): -9.5 | -8.0
- CC(=O)C1CCC(N)C1 + ClCl (chlorine) → CC(=O)C1CC(N)CC1Cl + Cl (hydrogen chloride): -30.4 | -29.6
- CC(=O)C1CCC(N)C1 + CO (methanol) → COC(C)(O)C1CCC(N)C1: -12.2 | 2.5
- CC(=O)C1CCC(N)C1 + [H][H] (hydrogen) → CC(O)C1CCC(N)C1: -13.0 | -3.7
- CC(=O)C1CCC(N)C1 + O (water) → CC(O)(O)C1CCC(N)C1: -8.9 | 4.2
- CC(=O)C1CCC(N)C1 + CN (methylamine) → CN=C(C)C1CCC(N)C1 + O (water): 1.6 | 2.7
- CC(=O)C1CCC(N)C1 + C#N (hydrogen cyanide) → CC(O)(C#N)C1CCC(N)C1: -11.8 | 0.1
- CC(C)C1CCC(F)C1 + ClCl (chlorine) → CC(C)C1CCC(F)C1Cl + Cl (hydrogen chloride): -30.9 | -30.3
- CC(C)C1CCC(F)C1 + C (methane) → CC (ethane) + CCC1CCC(F)C1: 4.3 | 2.8
- CC(C)C1CCC(F)C1 + ClCl (chlorine) → CC(CCl)C1CCC(F)C1 + Cl (hydrogen chloride): -29.1 | -28.5